One bond to hydrogen stretched or pressed, calculated positions (Å) and forces (kcal/mol/Å, ±0.2). Atoms in the order of the SMILES, hydrogens last

molecule                        bond    relaxed length (Å)  length (Å)  force on H, away from its neighbour (kcal/mol/Å)  energy above the relaxed shape (kcal/mol)
C=CCC=C                         C2–H8   1.084               1.411       -106.8                                            23.6
O=C(O)CN[SiH3]                  O3–H7   0.967               1.160       -118.0                                            14.3
COc1ccc(/C=N\C(=O)CCC(=O)O)cc1  C5–H22  1.083               0.996       89.4                                              3.6

C=CCC=C:

13
positions, forces
C -0.115 2.349 0.239 10.6 0.2 1.6
C 0.357 1.121 0.446 86.8 -11.2 15.3
C -0.484 -0.123 0.425 8.8 -3.4 1.1
C -0.076 -1.048 -0.685 -0.5 0.1 -0.5
C 0.408 -2.275 -0.502 -0.2 0.0 0.4
H -1.167 2.519 0.051 -0.5 -1.8 0.1
H 0.534 3.212 0.253 -0.7 0.0 -0.1
H 1.736 0.936 0.679 -104.4 13.8 -17.9
H -0.390 -0.652 1.376 -0.2 0.3 0.0
H -1.531 0.161 0.307 0.1 1.9 -0.2
H -0.176 -0.657 -1.692 0.1 0.1 0.1
H 0.695 -2.898 -1.336 0.1 0.1 -0.1
H 0.525 -2.686 0.492 0.0 -0.1 0.1

O=C(O)CN[SiH3]:

13
positions, forces
O -2.142 -1.006 -0.413 -0.7 2.0 -3.1
C -1.314 -1.150 0.445 -8.7 -7.2 2.5
O -1.447 -2.014 1.466 -95.8 -51.0 -10.0
C -0.021 -0.385 0.535 1.9 0.1 1.8
N 0.162 0.430 -0.636 -0.8 -0.6 0.1
Si 1.464 1.511 -0.867 -0.3 0.4 -0.2
H -2.474 -2.535 1.327 103.5 56.1 9.4
H 0.786 -1.112 0.659 0.2 0.2 -0.2
H -0.067 0.188 1.469 0.0 0.1 -0.3
H -0.682 0.507 -1.182 0.2 0.0 -0.1
H 2.744 0.782 -0.753 0.3 -0.2 0.1
H 1.509 2.602 0.135 0.2 0.1 0.1
H 1.310 2.092 -2.211 0.1 0.0 0.1

COc1ccc(/C=N\C(=O)CCC(=O)O)cc1:

30
positions, forces
C -1.200 1.121 3.976 0.7 0.3 -0.3
O -1.523 -0.204 3.579 -0.1 0.4 0.5
C -1.393 -0.504 2.271 -0.2 -0.4 -0.3
C -1.715 -1.817 1.912 0.6 1.5 -0.3
C -1.597 -2.218 0.597 19.3 80.6 21.7
C -1.148 -1.331 -0.392 0.2 1.6 0.8
C -0.967 -1.858 -1.746 -0.4 -0.6 1.0
N -0.310 -1.366 -2.721 0.1 0.3 -0.6
C 0.447 -0.215 -2.687 0.3 0.4 -0.3
O 0.080 0.825 -3.207 0.0 -0.4 0.2
C 1.828 -0.394 -2.087 -0.4 0.1 0.0
C 2.634 0.901 -2.010 0.3 -0.4 0.2
C 2.088 1.859 -0.969 -0.1 0.3 -0.1
O 2.561 1.981 0.128 0.0 0.1 0.5
O 1.007 2.568 -1.336 0.2 -0.2 -0.3
C -0.865 -0.016 -0.024 0.3 0.5 -0.8
C -0.979 0.402 1.294 0.1 0.3 0.5
H -1.859 1.844 3.495 0.0 0.0 -0.1
H -0.162 1.358 3.740 -0.6 -0.2 0.2
H -1.347 1.151 5.049 0.0 -0.1 0.3
H -2.049 -2.497 2.682 0.1 -0.1 -0.1
H -1.821 -3.156 0.348 -20.1 -84.2 -22.3
H -1.440 -2.821 -1.933 0.0 0.1 -0.1
H 1.717 -0.850 -1.101 0.1 0.0 0.0
H 2.352 -1.122 -2.708 0.0 0.0 0.1
H 3.655 0.669 -1.720 -0.2 0.1 0.0
H 2.645 1.381 -2.988 -0.1 0.1 -0.2
H 0.700 2.240 -2.200 -0.2 0.0 0.1
H -0.578 0.719 -0.759 -0.1 0.2 0.0
H -0.739 1.426 1.538 0.0 -0.1 0.0